Conformers of COCC(=O)N(C)CC1CC1 (calculated, gas phase, atoms numbered as in the SMILES, hydrogens last, machine-learned potential, ±0.4 kJ/mol)

conformer: shape | relative energy (kJ/mol)
1: C1-O2-C3-C4 66°; O2-C3-C4-O5 -122°; C3-C4-N6-C7 -177°; C4-N6-C8-C9 -107°; N6-C8-C9-C10 -157° | 0.00
2: C1-O2-C3-C4 64°; O2-C3-C4-O5 -126°; C3-C4-N6-C7 7°; C4-N6-C8-C9 -98°; N6-C8-C9-C10 149° | 0.20
3: C1-O2-C3-C4 66°; O2-C3-C4-O5 -115°; C3-C4-N6-C7 179°; C4-N6-C8-C9 -125°; N6-C8-C9-C10 75° | 1.04
4: C1-O2-C3-C4 -65°; O2-C3-C4-O5 122°; C3-C4-N6-C7 -179°; C4-N6-C8-C9 -93°; N6-C8-C9-C10 -156° | 1.06
5: C1-O2-C3-C4 -64°; O2-C3-C4-O5 121°; C3-C4-N6-C7 4°; C4-N6-C8-C9 -91°; N6-C8-C9-C10 -85° | 1.46